Effects of one substituent (computed, gas phase, 298.15 K, ±0.019 eV)

Bond dissociation enthalpy:

{"substituent": "bromo", "molecule": "OC(CCl)CBr", "product": "[OH] + ClC[CH]CBr", "bond_dissociation_enthalpy_ev": 4.072}
{"substituent": "tert-butyl", "molecule": "CC(C)(C)CC(O)CCl", "product": "CC(C)(C)C[CH]CCl + [OH]", "bond_dissociation_enthalpy_ev": 4.077}
{"substituent": "cyclopropyl", "molecule": "OC(CCl)CC1CC1", "product": "[OH] + ClC[CH]CC1CC1", "bond_dissociation_enthalpy_ev": 4.132}
{"substituent": "isopropyl", "molecule": "CC(C)CC(O)CCl", "product": "CC(C)C[CH]CCl + [OH]", "bond_dissociation_enthalpy_ev": 4.143}
{"substituent": "vinyl", "molecule": "C=CCC(O)CCl", "product": "C=CC[CH]CCl + [OH]", "bond_dissociation_enthalpy_ev": 4.146}
{"substituent": "ethyl", "molecule": "CCCC(O)CCl", "product": "CCC[CH]CCl + [OH]", "bond_dissociation_enthalpy_ev": 4.155}
{"substituent": "hydroxymethyl", "molecule": "OCCC(O)CCl", "product": "OCC[CH]CCl + [OH]", "bond_dissociation_enthalpy_ev": 4.163}
{"substituent": "nitro", "molecule": "O=[N+]([O-])CC(O)CCl", "product": "O=[N+]([O-])C[CH]CCl + [OH]", "bond_dissociation_enthalpy_ev": 4.165}
{"substituent": "ethynyl", "molecule": "C#CCC(O)CCl", "product": "C#CC[CH]CCl + [OH]", "bond_dissociation_enthalpy_ev": 4.183}
{"substituent": "benzyl", "molecule": "OC(CCl)CCc1ccccc1", "product": "[OH] + ClC[CH]CCc1ccccc1", "bond_dissociation_enthalpy_ev": 4.187}
{"substituent": "hydroxy", "molecule": "OCC(O)CCl", "product": "OC[CH]CCl + [OH]", "bond_dissociation_enthalpy_ev": 4.226}
{"substituent": "acetamido", "molecule": "CC(=O)NCC(O)CCl", "product": "CC(=O)NC[CH]CCl + [OH]", "bond_dissociation_enthalpy_ev": 4.263}

{"substituent": "dihydroxyboryl", "molecule": "O=CB(O)O", "product": "O=[C]B(O)O + [H]", "bond_dissociation_enthalpy_ev": 3.643}
{"substituent": "formyl", "molecule": "O=CC=O", "product": "O=[C]C=O + [H]", "bond_dissociation_enthalpy_ev": 3.800}
{"substituent": "propynyl", "molecule": "CC#CC=O", "product": "CC#C[C]=O + [H]", "bond_dissociation_enthalpy_ev": 3.807}
{"substituent": "ethynyl", "molecule": "C#CC=O", "product": "C#C[C]=O + [H]", "bond_dissociation_enthalpy_ev": 3.828}
{"substituent": "aminomethyl", "molecule": "NCC=O", "product": "NC[C]=O + [H]", "bond_dissociation_enthalpy_ev": 3.853}
{"substituent": "isopropyl", "molecule": "CC(C)C=O", "product": "CC(C)[C]=O + [H]", "bond_dissociation_enthalpy_ev": 3.869}
{"substituent": "ethyl", "molecule": "CCC=O", "product": "CC[C]=O + [H]", "bond_dissociation_enthalpy_ev": 3.873}
{"substituent": "propargyl", "molecule": "C#CCC=O", "product": "C#CC[C]=O + [H]", "bond_dissociation_enthalpy_ev": 3.913}
{"substituent": "2-thienyl", "molecule": "O=Cc1cccs1", "product": "O=[C]c1cccs1 + [H]", "bond_dissociation_enthalpy_ev": 3.914}
{"substituent": "4-fluorophenyl", "molecule": "O=Cc1ccc(F)cc1", "product": "O=[C]c1ccc(F)cc1 + [H]", "bond_dissociation_enthalpy_ev": 3.945}
{"substituent": "4-chlorophenyl", "molecule": "O=Cc1ccc(Cl)cc1", "product": "O=[C]c1ccc(Cl)cc1 + [H]", "bond_dissociation_enthalpy_ev": 3.950}
{"substituent": "carboxy", "molecule": "O=CC(=O)O", "product": "O=[C]C(=O)O + [H]", "bond_dissociation_enthalpy_ev": 3.957}

Deprotonation enthalpy:

{"substituent": "formyl", "molecule": "O=CCNC[N+](=O)[O-]", "product": "O=C[CH-]NC[N+](=O)[O-]", "deprotonation_enthalpy_ev": 15.262}
{"substituent": "acetyl", "molecule": "CC(=O)CNC[N+](=O)[O-]", "product": "CC(=O)[CH-]NC[N+](=O)[O-]", "deprotonation_enthalpy_ev": 15.394}
{"substituent": "carboxy", "molecule": "O=C(O)CNC[N+](=O)[O-]", "product": "O=C(O)[CH-]NC[N+](=O)[O-]", "deprotonation_enthalpy_ev": 15.494}
{"substituent": "methylsulfonyl", "molecule": "CS(=O)(=O)CNC[N+](=O)[O-]", "product": "CS(=O)(=O)[CH-]NC[N+](=O)[O-]", "deprotonation_enthalpy_ev": 15.514}
{"substituent": "cyano", "molecule": "N#CCNC[N+](=O)[O-]", "product": "N#C[CH-]NC[N+](=O)[O-]", "deprotonation_enthalpy_ev": 15.592}
{"substituent": "methoxycarbonyl", "molecule": "COC(=O)CNC[N+](=O)[O-]", "product": "COC(=O)[CH-]NC[N+](=O)[O-]", "deprotonation_enthalpy_ev": 15.638}
{"substituent": "carbamoyl", "molecule": "NC(=O)CNC[N+](=O)[O-]", "product": "NC(=O)[CH-]NC[N+](=O)[O-]", "deprotonation_enthalpy_ev": 15.767}